Bond strengths (calculated, isolated molecules, 298.15 K, machine-learned potential, ±0.5 kcal/mol)

N#Cc1cccnc1F:

bond	radicals formed	bond dissociation enthalpy (kcal/mol)
C-H	N#Cc1cc[c]nc1F + hydrogen atom, [H]	109.4
C-H	N#Cc1[c]ccnc1F + hydrogen atom, [H]	114.8
C-H	N#Cc1c[c]cnc1F + hydrogen atom, [H]	115.4
C-F	N#Cc1[c]nccc1 + fluorine atom, [F]	125.4
C-C	[C]#N + Fc1[c]cccn1	132.2

Clc1ccccc1Cl:

bond	radicals formed	bond dissociation enthalpy (kcal/mol)
C-Cl	chlorine atom, [Cl] + Clc1[c]cccc1	96.4
C-H	Clc1c[c]ccc1Cl + hydrogen atom, [H]	113.5
C-H	Clc1[c]cccc1Cl + hydrogen atom, [H]	114.3